## Dissociation curves, calculated (gas phase, molecules kept rigid in the shapes that they have in contact, zero with the same shapes far apart, ±0.1 kcal/mol)

### O/C=C/C1CC1 and hydrogen bromide, Br, O···Br

{"distance_angstrom": 2.98, "energy_kcal_per_mol": -2.0}
{"distance_angstrom": 3.18, "energy_kcal_per_mol": -4.4}
{"distance_angstrom": 3.38, "energy_kcal_per_mol": -4.9}
{"distance_angstrom": 3.58, "energy_kcal_per_mol": -4.6}
{"distance_angstrom": 3.78, "energy_kcal_per_mol": -4.0}
{"distance_angstrom": 4.08, "energy_kcal_per_mol": -3.1}
{"distance_angstrom": 4.38, "energy_kcal_per_mol": -2.3}
{"distance_angstrom": 4.88, "energy_kcal_per_mol": -1.4}
{"distance_angstrom": 5.38, "energy_kcal_per_mol": -0.9}
{"distance_angstrom": 6.38, "energy_kcal_per_mol": -0.4}
{"distance_angstrom": 7.38, "energy_kcal_per_mol": -0.2}
{"distance_angstrom": 9.38, "energy_kcal_per_mol": -0.1}

### C=NCCF and dimethyl ether, COC, C···O

{"distance_angstrom": 2.79, "energy_kcal_per_mol": -2.1}
{"distance_angstrom": 2.99, "energy_kcal_per_mol": -3.8}
{"distance_angstrom": 3.19, "energy_kcal_per_mol": -4.2}
{"distance_angstrom": 3.39, "energy_kcal_per_mol": -4.0}
{"distance_angstrom": 3.59, "energy_kcal_per_mol": -3.5}
{"distance_angstrom": 3.89, "energy_kcal_per_mol": -2.8}
{"distance_angstrom": 4.19, "energy_kcal_per_mol": -2.1}
{"distance_angstrom": 4.69, "energy_kcal_per_mol": -1.3}
{"distance_angstrom": 5.19, "energy_kcal_per_mol": -0.8}
{"distance_angstrom": 6.19, "energy_kcal_per_mol": -0.4}
{"distance_angstrom": 7.19, "energy_kcal_per_mol": -0.2}
{"distance_angstrom": 9.19, "energy_kcal_per_mol": -0.1}

### NCC(O)O and acetylene, C#C, O···C

{"distance_angstrom": 2.72, "energy_kcal_per_mol": -2.2}
{"distance_angstrom": 2.92, "energy_kcal_per_mol": -4.4}
{"distance_angstrom": 3.12, "energy_kcal_per_mol": -4.8}
{"distance_angstrom": 3.32, "energy_kcal_per_mol": -4.6}
{"distance_angstrom": 3.52, "energy_kcal_per_mol": -4.0}
{"distance_angstrom": 3.82, "energy_kcal_per_mol": -3.0}
{"distance_angstrom": 4.12, "energy_kcal_per_mol": -2.2}
{"distance_angstrom": 4.62, "energy_kcal_per_mol": -1.2}
{"distance_angstrom": 5.12, "energy_kcal_per_mol": -0.7}
{"distance_angstrom": 6.12, "energy_kcal_per_mol": -0.3}
{"distance_angstrom": 7.12, "energy_kcal_per_mol": -0.1}
{"distance_angstrom": 9.12, "energy_kcal_per_mol": 0.0}